**Computed electron affinities of radicals (isolated molecules, 298.15 K, ±0.02 eV)**

radical	anion	electron affinity (eV)
CC(C)c1cccc2ccc(C[NH])cc12	CC(C)c1cccc2ccc(C[NH-])cc12	1.207
NCOC(=O)[C](N)Cl	NCOC(=O)[C-](N)Cl	1.370
[CH2]C(=O)NC1CN(OC)CCO1	[CH2-]C(=O)NC1CN(OC)CCO1	1.797
COOC(C)[CH]C(=O)O	COOC(C)[CH-]C(=O)O	2.242
CON1CCOC([N]C(C)=O)C1	CON1CCOC([N-]C(C)=O)C1	3.035
[C]#CC1CCCC(F)C1	[C-]#CC1CCCC(F)C1	3.131
COOC(C)CC([O])=O	COOC(C)CC(=O)[O-]	3.575
O=CC1=C[N]C(Cl)=N1	O=Cc1c[n-]c(Cl)n1	3.599